**Effects of one substituent, calculated (gas phase, 298.15 K, ±0.7 kcal/mol)**

Bond dissociation enthalpy

substituent: molecule; product; bond dissociation enthalpy (kcal/mol)
cyano: Cc1cccc(S(=O)(=O)NCC#N)c1; Cc1[c]c(S(=O)(=O)NCC#N)ccc1 + [H]; 114.0
methylthio: CSCNS(=O)(=O)c1cccc(C)c1; CSCNS(=O)(=O)c1[c]c(C)ccc1 + [H]; 114.0
isopropyl: Cc1cccc(S(=O)(=O)NCC(C)C)c1; Cc1[c]c(S(=O)(=O)NCC(C)C)ccc1 + [H]; 114.0
ethyl: CCCNS(=O)(=O)c1cccc(C)c1; CCCNS(=O)(=O)c1[c]c(C)ccc1 + [H]; 114.1
aminomethyl: Cc1cccc(S(=O)(=O)NCCN)c1; Cc1[c]c(S(=O)(=O)NCCN)ccc1 + [H]; 114.1
vinyl: C=CCNS(=O)(=O)c1cccc(C)c1; C=CCNS(=O)(=O)c1[c]c(C)ccc1 + [H]; 114.1
cyclopropyl: Cc1cccc(S(=O)(=O)NCC2CC2)c1; Cc1[c]c(S(=O)(=O)NCC2CC2)ccc1 + [H]; 114.1
formyl: Cc1cccc(S(=O)(=O)NCC=O)c1; Cc1[c]c(S(=O)(=O)NCC=O)ccc1 + [H]; 114.1
chloro: Cc1cccc(S(=O)(=O)NCCl)c1; Cc1[c]c(S(=O)(=O)NCCl)ccc1 + [H]; 114.1
mercapto: Cc1cccc(S(=O)(=O)NCS)c1; Cc1[c]c(S(=O)(=O)NCS)ccc1 + [H]; 114.3
methylsulfonyl: Cc1cccc(S(=O)(=O)NCS(C)(=O)=O)c1; Cc1[c]c(S(=O)(=O)NCS(C)(=O)=O)ccc1 + [H]; 114.3
hydroxy: Cc1cccc(S(=O)(=O)NCO)c1; Cc1[c]c(S(=O)(=O)NCO)ccc1 + [H]; 114.4

Hydrolysis of the C(=O)-O bond with O

substituent: molecule; product; reaction enthalpy (kcal/mol)
chloro: Cc1cccc(C(=O)OCCl)c1; Cc1cccc(C(=O)O)c1 + OCCl; -0.6
acetyl: CC(=O)COC(=O)c1cccc(C)c1; CC(=O)CO + Cc1cccc(C(=O)O)c1; 0.7
bromo: Cc1cccc(C(=O)OCBr)c1; Cc1cccc(C(=O)O)c1 + OCBr; 0.9
carboxy: Cc1cccc(C(=O)OCC(=O)O)c1; Cc1cccc(C(=O)O)c1 + O=C(O)CO; 1.1
methoxy: COCOC(=O)c1cccc(C)c1; COCO + Cc1cccc(C(=O)O)c1; 1.1
trifluoromethyl: Cc1cccc(C(=O)OCC(F)(F)F)c1; Cc1cccc(C(=O)O)c1 + OCC(F)(F)F; 2.1
aminomethyl: Cc1cccc(C(=O)OCCN)c1; Cc1cccc(C(=O)O)c1 + NCCO; 2.7
hydroxy: Cc1cccc(C(=O)OCO)c1; Cc1cccc(C(=O)O)c1 + OCO; 3.6
vinyl: C=CCOC(=O)c1cccc(C)c1; C=CCO + Cc1cccc(C(=O)O)c1; 3.9
hydroxymethyl: Cc1cccc(C(=O)OCCO)c1; Cc1cccc(C(=O)O)c1 + OCCO; 4.0
phenyl: Cc1cccc(C(=O)OCc2ccccc2)c1; Cc1cccc(C(=O)O)c1 + OCc1ccccc1; 4.3
ethyl: CCCOC(=O)c1cccc(C)c1; CCCO + Cc1cccc(C(=O)O)c1; 5.0